# Bond dissociation enthalpies, computed (isolated molecules, 298.15 K, ±3 kJ/mol)

## COC(=O)C(Cl)NC(=O)c1ccccc1

bond: radicals formed; bond dissociation enthalpy (kJ/mol)
C-O: [CH3] + [O]C(=O)C(Cl)NC(=O)c1ccccc1; 380.7
C-O: C[O] + O=[C]C(Cl)NC(=O)c1ccccc1; 430.3
C-C: CO[C]=O + O=C(N[CH]Cl)c1ccccc1; 359.4
C-Cl: COC(=O)[CH]NC(=O)c1ccccc1 + [Cl]; 274.9
C-N: COC(=O)[CH]Cl + [NH]C(=O)c1ccccc1; 369.2
C-N: COC(=O)C([NH])Cl + O=[C]c1ccccc1; 411.4
C-C: COC(=O)C(Cl)N[C]=O + [c]1ccccc1; 430.8
C-H: [CH2]OC(=O)C(Cl)NC(=O)c1ccccc1 + [H]; 419.5
C-H: COC(=O)[C](Cl)NC(=O)c1ccccc1 + [H]; 373.1
N-H: COC(=O)C(Cl)[N]C(=O)c1ccccc1 + [H]; 467.5
C-H: COC(=O)C(Cl)NC(=O)c1[c]cccc1 + [H]; 464.6
C-H: COC(=O)C(Cl)NC(=O)c1c[c]ccc1 + [H]; 472.6
C-H: COC(=O)C(Cl)NC(=O)c1cc[c]cc1 + [H]; 472.7

## COC(=O)C(NC(=O)c1ccccc1)C(=O)OC

C-O: [CH3] + COC(=O)C(NC(=O)c1ccccc1)C([O])=O; 374.3
C-O: C[O] + COC(=O)C([C]=O)NC(=O)c1ccccc1; 423.4
C-C: CO[C]=O + COC(=O)[CH]NC(=O)c1ccccc1; 309.9
C-N: COC(=O)[CH]C(=O)OC + [NH]C(=O)c1ccccc1; 378.7
C-N: COC(=O)C([NH])C(=O)OC + O=[C]c1ccccc1; 412.7
C-C: COC(=O)C(N[C]=O)C(=O)OC + [c]1ccccc1; 432.4
C-H: [CH2]OC(=O)C(NC(=O)c1ccccc1)C(=O)OC + [H]; 419.3
C-H: COC(=O)[C](NC(=O)c1ccccc1)C(=O)OC + [H]; 363.9
N-H: COC(=O)C([N]C(=O)c1ccccc1)C(=O)OC + [H]; 462.1
C-H: COC(=O)C(NC(=O)c1[c]cccc1)C(=O)OC + [H]; 466.1
C-H: COC(=O)C(NC(=O)c1c[c]ccc1)C(=O)OC + [H]; 472.1
C-H: COC(=O)C(NC(=O)c1cc[c]cc1)C(=O)OC + [H]; 472.1

## COC(=O)C(NC(=O)c1ccccc1)C(F)(F)F

C-O: [CH3] + [O]C(=O)C(NC(=O)c1ccccc1)C(F)(F)F; 379.9
C-O: C[O] + O=[C]C(NC(=O)c1ccccc1)C(F)(F)F; 426.4
C-C: CO[C]=O + O=C(N[CH]C(F)(F)F)c1ccccc1; 351.2
C-N: COC(=O)[CH]C(F)(F)F + [NH]C(=O)c1ccccc1; 387.2
C-N: COC(=O)C([NH])C(F)(F)F + O=[C]c1ccccc1; 413.1
C-C: COC(=O)C(N[C]=O)C(F)(F)F + [c]1ccccc1; 431.4
C-C: COC(=O)[CH]NC(=O)c1ccccc1 + F[C](F)F; 329.0
C-F: COC(=O)C(NC(=O)c1ccccc1)[C](F)F + [F]; 528.2
C-H: [CH2]OC(=O)C(NC(=O)c1ccccc1)C(F)(F)F + [H]; 420.4
C-H: COC(=O)[C](NC(=O)c1ccccc1)C(F)(F)F + [H]; 395.1
N-H: COC(=O)C([N]C(=O)c1ccccc1)C(F)(F)F + [H]; 457.8
C-H: COC(=O)C(NC(=O)c1[c]cccc1)C(F)(F)F + [H]; 465.8
C-H: COC(=O)C(NC(=O)c1c[c]ccc1)C(F)(F)F + [H]; 472.6
C-H: COC(=O)C(NC(=O)c1cc[c]cc1)C(F)(F)F + [H]; 472.6

## COC(=O)C(NC(=O)c1ccccc1)C1CC1

C-O: [CH3] + [O]C(=O)C(NC(=O)c1ccccc1)C1CC1; 373.9
C-O: C[O] + O=[C]C(NC(=O)c1ccccc1)C1CC1; 425.6
C-C: CO[C]=O + O=C(N[CH]C1CC1)c1ccccc1; 360.8
C-N: COC(=O)[CH]C1CC1 + [NH]C(=O)c1ccccc1; 360.1
C-N: COC(=O)C([NH])C1CC1 + O=[C]c1ccccc1; 409.4
C-C: COC(=O)C(N[C]=O)C1CC1 + [c]1ccccc1; 426.2
C-C: COC(=O)[CH]NC(=O)c1ccccc1 + [CH]1CC1; 348.1
C-H: [CH2]OC(=O)C(NC(=O)c1ccccc1)C1CC1 + [H]; 418.1
C-H: COC(=O)[C](NC(=O)c1ccccc1)C1CC1 + [H]; 358.4
N-H: COC(=O)C([N]C(=O)c1ccccc1)C1CC1 + [H]; 453.0
C-H: COC(=O)C(NC(=O)c1[c]cccc1)C1CC1 + [H]; 465.0
C-H: COC(=O)C(NC(=O)c1c[c]ccc1)C1CC1 + [H]; 471.8
C-H: COC(=O)C(NC(=O)c1cc[c]cc1)C1CC1 + [H]; 472.2
C-H: COC(=O)C(NC(=O)c1ccccc1)[C]1CC1 + [H]; 450.3
C-H: COC(=O)C(NC(=O)c1ccccc1)C1[CH]C1 + [H]; 456.5